Calculated isomers of C10H18OS (isolated molecules, 298.15 K, ±0.9 kJ/mol)

| isomer | relative enthalpy (kJ/mol) |
| --- | --- |
| C=C[C@@H](S)OC/C=C/C(C)(C)C | 0 |
| C=C[C@@H](S)OC/C=C\C(C)(C)C | 17 |